Relaxed molecules, computed positions (Å). Atoms in no particular order

atom x y z
H1 1.960 -1.630 0.859
H2 -1.873 1.360 0.088
C3 -0.878 0.290 -2.405
H4 -0.460 2.435 0.072
N5 -0.317 0.827 -1.239
C6 0.625 0.020 0.863
Cl7 -2.344 -0.797 -2.104
H8 -1.598 2.454 -1.281
H9 0.128 0.768 1.466
H10 -0.170 -0.349 -2.920
C11 -1.110 1.820 -0.546
H12 -1.255 1.071 -3.055
H13 0.918 -0.833 -1.032
H14 1.344 -2.248 3.160
H15 2.328 -0.407 2.071
C16 0.435 -0.051 -0.457
N17 0.749 -1.615 2.642
C18 1.509 -0.944 1.586
H19 0.009 -2.170 2.230

Bonds of each atom but hydrogen, with their lengths:
C3: N5 1.401, Cl7 1.850, H10 1.084, H12 1.084
N5: C3 1.401, C11 1.447, C16 1.396
C6: H9 1.082, C16 1.335, C18 1.494
Cl7: C3 1.850
C11: H2 1.093, H4 1.087, N5 1.447, H8 1.086
C16: N5 1.396, C6 1.335, H13 1.084
N17: H14 1.011, C18 1.464, H19 1.013
C18: H1 1.097, C6 1.494, H15 1.093, N17 1.464

Double bond: C6=C16

SMILES: CN(/C=C/CN)CCl

Atoms in the order of the SMILES: C11, N5, C16, C6, C18, N17, C3, Cl7

---

atom x y z
C1 -0.631 -0.012 1.307
C2 0.351 1.159 -0.579
H3 -1.606 1.365 -1.913
N4 0.104 -0.090 0.060
H5 -0.086 0.658 1.979
H6 0.952 1.803 0.060
C7 -0.780 -1.350 1.960
H8 0.466 -2.496 0.703
H9 -1.624 0.436 1.174
C10 1.071 0.902 -1.880
O11 2.037 1.798 -2.117
S12 -1.115 2.218 -1.004
H13 -0.370 -3.406 2.079
H14 -1.431 -1.367 2.826
C15 -0.199 -2.477 1.555
O16 0.792 0.002 -2.629
H17 2.403 1.587 -2.987
H18 -0.334 -0.730 -0.592

Bonds of each atom but hydrogen, with their lengths:
C1: N4 1.450, H5 1.094, C7 1.496, H9 1.097
C2: N4 1.425, H6 1.088, C10 1.509, S12 1.858
N4: C1 1.450, C2 1.425, H18 1.013
C7: C1 1.496, H14 1.084, C15 1.331
C10: C2 1.509, O11 1.339, O16 1.204
O11: C10 1.339, H17 0.967
S12: C2 1.858, H3 1.340
C15: C7 1.331, H8 1.081, H13 1.080
O16: C10 1.204

Double bonds: C7=C15, C10=O16

SMILES: C=CCN[C@H](S)C(=O)O

Atoms in the order of the SMILES: C15, C7, C1, N4, C2, S12, C10, O16, O11